## Reaction energies, calculated (gas phase, 298.15 K, machine-learned potential, ±0.7 kcal/mol)

{"reaction": "O=C1CC(Oc2ccccc2)C(=O)O1 + O[N+](=O)[O-] → O=C1CC(Oc2ccc([N+](=O)[O-])cc2)C(=O)O1 + O", "delta_h_kcal_per_mol": -30.2, "gibbs_energy_of_reaction_kcal_per_mol": -28.6, "log10_k": 21.0}
{"reaction": "O=C1CC(Oc2ccccc2)C(=O)O1 + ClCl → O=C1CC(Oc2ccc(Cl)cc2)C(=O)O1 + Cl", "delta_h_kcal_per_mol": -28.6, "gibbs_energy_of_reaction_kcal_per_mol": -28.0, "log10_k": 20.5}
{"reaction": "O=C1CC(Oc2ccccc2)C(=O)O1 + O[N+](=O)[O-] → O=C1CC(Oc2cccc([N+](=O)[O-])c2)C(=O)O1 + O", "delta_h_kcal_per_mol": -29.5, "gibbs_energy_of_reaction_kcal_per_mol": -28.0, "log10_k": 20.5}
{"reaction": "O=C1CC(Oc2ccccc2)C(=O)O1 + ClCl → O=C1CC(Oc2ccccc2Cl)C(=O)O1 + Cl", "delta_h_kcal_per_mol": -28.0, "gibbs_energy_of_reaction_kcal_per_mol": -27.5, "log10_k": 20.1}
{"reaction": "O=C1CC(S)C(=O)O1 + ClCl → O=C1OC(=O)C(Cl)C1S + Cl", "delta_h_kcal_per_mol": -23.0, "gibbs_energy_of_reaction_kcal_per_mol": -22.4, "log10_k": 16.4}
{"reaction": "O=C1CC(S)C(=O)O1 + ClCl → O=C1CC(S)(Cl)C(=O)O1 + Cl", "delta_h_kcal_per_mol": -24.9, "gibbs_energy_of_reaction_kcal_per_mol": -24.2, "log10_k": 17.7}
{"reaction": "O=C1CC([N+](=O)[O-])C(=O)O1 + 3 [H][H] → NC1CC(=O)OC1=O + 2 O", "delta_h_kcal_per_mol": -112.2, "gibbs_energy_of_reaction_kcal_per_mol": -108.9, "log10_k": 79.8}
{"reaction": "O=C1CC([N+](=O)[O-])C(=O)O1 + ClCl → O=C1OC(=O)C([N+](=O)[O-])C1Cl + Cl", "delta_h_kcal_per_mol": -21.4, "gibbs_energy_of_reaction_kcal_per_mol": -20.7, "log10_k": 15.2}
{"reaction": "O=C1CC([N+](=O)[O-])C(=O)O1 + ClCl → O=C1CC(Cl)([N+](=O)[O-])C(=O)O1 + Cl", "delta_h_kcal_per_mol": -22.1, "gibbs_energy_of_reaction_kcal_per_mol": -21.2, "log10_k": 15.6}